Electron affinities of radicals (calculated, isolated molecules, 298.15 K, from a machine-learned potential, ±1.8 kJ/mol):

radical        anion           electron affinity (kJ/mol)
CC=C([O])CCCO  CC=C([O-])CCCO  200
CC=C([O])CN    CC=C([O-])CN    175
CCC([O])=CBr   CCC([O-])=CBr   209
CCC=C(C)[O]    CCC=C(C)[O-]    161